Calculated positions (Å) and forces (eV/Å, ±0.009), distorted molecules. Atoms in the order of the SMILES, hydrogens last

N#CC[C@@H]1C=C(c2ccncc2)C1

Energy above the relaxed shape: 0.37 eV

atom,x (Å),y (Å),z (Å),Fx (eV/Å),Fy (eV/Å),Fz (eV/Å)
N1,2.13,1.49,4.44,-0.06,-0.02,-0.23
C2,1.47,1.75,3.53,0.46,-0.05,1.06
C3,0.63,2.10,2.42,-0.41,-1.07,-0.74
C4,1.16,1.48,1.14,2.34,0.16,-0.65
C5,0.30,1.53,-0.08,-1.16,0.60,-0.55
C6,0.17,0.20,-0.18,0.19,-0.88,-0.74
C7,-0.48,-0.74,-1.12,-0.83,1.45,-0.37
C8,-1.30,-0.24,-2.17,1.15,-2.58,0.71
C9,-1.89,-1.16,-3.03,-0.38,0.02,0.76
N10,-1.84,-2.48,-2.83,0.23,-0.46,-0.76
C11,-1.06,-2.95,-1.87,-0.24,0.78,0.51
C12,-0.39,-2.12,-0.98,0.52,0.39,0.30
C13,1.10,-0.08,0.98,-1.81,-0.66,1.71
H14,-0.36,1.70,2.55,-0.40,-0.05,0.36
H15,0.55,3.16,2.33,0.02,0.96,-0.09
H16,2.20,1.87,0.94,-0.89,-0.29,0.22
H17,-0.15,2.36,-0.65,0.35,-0.42,0.35
H18,-1.46,0.76,-2.32,-0.17,2.17,-0.25
H19,-2.52,-0.82,-3.83,-0.09,0.04,-0.26
H20,-1.02,-3.99,-1.69,-0.11,-0.74,-0.22
H21,0.19,-2.50,-0.16,0.09,-0.31,0.02
H22,2.00,-0.65,0.74,0.19,0.26,0.14
H23,0.55,-0.59,1.87,1.02,0.69,-1.27

C[Si](C)(C)/N=C\C=C\CC#N

Energy above the relaxed shape: 8.42 eV

atom,x (Å),y (Å),z (Å),Fx (eV/Å),Fy (eV/Å),Fz (eV/Å)
C1,-0.67,-0.12,-3.62,3.73,-5.77,1.76
Si2,-0.33,0.01,-1.80,-1.24,2.09,0.21
C3,-2.17,0.31,-1.08,21.93,35.05,6.24
C4,0.83,1.57,-1.54,0.08,-3.47,3.59
N5,0.42,-1.48,-1.17,-0.85,0.81,-1.95
C6,0.65,-1.70,0.02,0.60,1.02,4.82
C7,0.52,-0.72,1.34,-0.15,-2.36,-4.66
C8,0.87,-1.18,2.49,0.63,-1.96,1.50
C9,0.77,-0.44,3.71,1.87,0.00,5.71
C10,0.32,0.87,3.47,-2.83,9.61,-0.91
N11,-0.06,2.04,3.28,2.29,-7.33,1.09
H12,-1.23,-1.14,-3.72,0.38,1.98,-0.41
H13,-0.94,0.69,-4.16,-1.26,2.18,-1.51
H14,0.43,-0.44,-3.95,-2.02,0.68,0.03
H15,-2.43,1.25,-1.53,-0.76,-0.52,-0.37
H16,-1.81,0.75,0.13,-1.62,-1.79,-3.20
H17,-2.49,-0.35,-1.13,-18.14,-33.11,-2.50
H18,0.93,1.83,-0.44,-0.34,-0.34,-1.11
H19,0.47,2.39,-2.00,-1.07,2.57,-1.78
H20,1.83,1.31,-1.82,0.66,-0.03,-0.63
H21,1.05,-2.63,0.45,-0.08,-0.08,-0.77
H22,0.08,0.22,1.22,-0.44,1.59,-0.27
H23,1.19,-2.18,2.70,0.37,-0.72,-0.70
H24,1.89,-0.32,4.40,-2.99,-0.43,-2.27
H25,0.08,-0.86,4.57,1.22,0.33,-1.91